# Calculated tautomeric equilibria (gas phase, 298.15 K, ±0.6 kcal/mol)

| tautomer A | tautomer B | ΔH (A to B) (kcal/mol) | ΔG (A to B) (kcal/mol) | B at equilibrium (%) |
| --- | --- | --- | --- | --- |
| C=C(O)NC=C(O)OC(=O)CC1CO1 | CC(=O)NCC(=O)OC(=O)CC1CO1 | -41.7 | -42.7 | >99 |
| CC(=O)NC=C(O)OC(=O)CC1CO1 | CC(=O)NCC(=O)OC(=O)CC1CO1 | -16.0 | -16.2 | >99 |
| C=C(O)NCC(=O)OC(O)=CC1CO1 | CC(=O)NCC(=O)OC(=O)CC1CO1 | -40.7 | -41.5 | >99 |
| CC(=O)NC=C(O)OC(O)=CC1CO1 | CC(=O)NCC(=O)OC(=O)CC1CO1 | -33.9 | -34.9 | >99 |
| CCc1cc(OC)n[nH]1 | CCc1cc(OC)[nH]n1 | 2.1 | 2.2 | 3 |
| C#CC=C(O)C(O)CCCO | C#CCC(O)C(=O)CCCO | -8.9 | -9.4 | >99 |
| C#CCC(O)C(O)=CCCO | C#CCC(O)C(=O)CCCO | -12.0 | -11.5 | >99 |
| C#CCC(=O)C(O)CCCO | C#CCC(O)C(=O)CCCO | -3.4 | -3.6 | >99 |
| C#CCC(O)=C(O)CCCO | C#CCC(O)C(=O)CCCO | -10.7 | -10.6 | >99 |
| C=C(O)NC1CCCCC1C(F)(F)F | CC(=O)NC1CCCCC1C(F)(F)F | -25.6 | -25.8 | >99 |
| CC(O)=NC1CCCCC1C(F)(F)F | CC(=O)NC1CCCCC1C(F)(F)F | -11.6 | -11.6 | >99 |
| C#CC1=C(O)OC(N)C1 | C#CC1CC(N)OC1=O | -15.7 | -15.3 | >99 |